**Calculated conformers of CC(=O)N[C@@H]1CN[C@H](C=O)[C@H]1C(F)(F)C(N)=O (isolated molecules, atoms numbered as in the SMILES, hydrogens last, from a machine-learned potential, ±0.004 eV)**

conformer: shape, energy above the lowest (eV)
1: C1-C2-N4-C5 -177°; C2-N4-C5-C6 -142°; N7-C8-C9-O10 -116°; C8-C11-C12-F13 -172°; C11-C12-C15-N16 105°; hydrogen bond N16-H···O3 2.09 Å, 0.000
2: C1-C2-N4-C5 -176°; C2-N4-C5-C6 -144°; N7-C8-C9-O10 1°; C8-C11-C12-F13 -62°; C11-C12-C15-N16 92°; hydrogen bond N16-H···O3 1.93 Å, 0.027
3: C1-C2-N4-C5 -166°; C2-N4-C5-C6 -137°; N7-C8-C9-O10 -117°; C8-C11-C12-F13 -60°; C11-C12-C15-N16 -136°, 0.080
4: C1-C2-N4-C5 -177°; C2-N4-C5-C6 -180°; N7-C8-C9-O10 -8°; C8-C11-C12-F13 -63°; C11-C12-C15-N16 21°; hydrogen bond N7-H···O10 2.19 Å; hydrogen bond N16-H···O3 1.87 Å, 0.105
5: C1-C2-N4-C5 176°; C2-N4-C5-C6 68°; N7-C8-C9-O10 18°; C8-C11-C12-F13 -58°; C11-C12-C15-N16 116°, 0.126